## Reaction enthalpies from bond strengths, computed (gas phase, 298.15 K, bond dissociation enthalpies in kcal/mol, ±0.6 kcal/mol)

C[Si](C)(C)C1CCC1S + chloromethane, CCl -> methane, C + C[Si](C)(C)C1(Cl)CCC1S
Broken: H-C in C[Si](C)(C)C1CCC1S 94.7, C-Cl in chloromethane, CCl 83.6
Formed: H-C in methane, C 104.7, C-Cl in C[Si](C)(C)C1(Cl)CCC1S 82.1
ΔH = 178.3 - 186.8 = -8.5 kcal/mol

Cc1ccc(C2CCC2CCO)cc1 + methane, C -> ethane, CC + OCCC1CCC1c1ccccc1
Broken: C-C in Cc1ccc(C2CCC2CCO)cc1 103.6, C-H in methane, C 104.7
Formed: C-C in ethane, CC 90.0, C-H in OCCC1CCC1c1ccccc1 113.1
ΔH = 208.3 - 203.1 = 5.2 kcal/mol

Cc1ccc(C2CCC2CCl)cc1 + hydrogen chloride, Cl -> Cc1ccc(Cl)cc1 + chloromethylcyclobutane, ClCC1CCC1
Broken: C-C in Cc1ccc(C2CCC2CCl)cc1 104.8, Cl-H in hydrogen chloride, Cl 103.0
Formed: C-Cl in Cc1ccc(Cl)cc1 97.2, C-H in chloromethylcyclobutane, ClCC1CCC1 100.3
ΔH = 207.8 - 197.5 = 10.3 kcal/mol

Cc1ccc(C2CCC2N)cc1 + methane, C -> Cc1ccc(C)cc1 + aminocyclobutane, NC1CCC1
Broken: C-C in Cc1ccc(C2CCC2N)cc1 105.5, C-H in methane, C 104.7
Formed: C-C in Cc1ccc(C)cc1 103.2, C-H in aminocyclobutane, NC1CCC1 100.8
ΔH = 210.2 - 204.0 = 6.2 kcal/mol

ClC1CCC1C1CC1 + chlorine, ClCl -> ClC1CC(Cl)C1C1CC1 + hydrogen chloride, Cl
Broken: C-H in ClC1CCC1C1CC1 101.2, Cl-Cl in chlorine, ClCl 57.8
Formed: C-Cl in ClC1CC(Cl)C1C1CC1 86.9, H-Cl in hydrogen chloride, Cl 103.0
ΔH = 159.0 - 189.9 = -30.9 kcal/mol

ClC1CCC1Cc1ccccc1 + hydrogen chloride, Cl -> Clc1cccc(CC2CCC2Cl)c1 + hydrogen, [H][H]
Broken: C-H in ClC1CCC1Cc1ccccc1 112.6, Cl-H in hydrogen chloride, Cl 103.0
Formed: C-Cl in Clc1cccc(CC2CCC2Cl)c1 97.0, H-H in hydrogen, [H][H] 104.1
ΔH = 215.6 - 201.1 = 14.5 kcal/mol